Relaxed molecules, calculated positions (Å). Atoms in the order of the SMILES, hydrogens last

**C=C(C)/N=C/C=C\C1CCC1**

{"atoms": ["C", "C", "C", "N", "C", "C", "C", "C", "C", "C", "C", "H", "H", "H", "H", "H", "H", "H", "H", "H", "H", "H", "H", "H", "H", "H"],
 "positions": [[0.43, -4.713, 0.08], [0.327, -3.418, -0.245], [0.26, -2.955, -1.671], [0.287, -2.501, 0.821], [0.161, -1.248, 0.565], [0.123, -0.291, 1.656], [-0.029, 1.038, 1.518], [-0.189, 1.812, 0.262], [-1.356, 2.83, 0.173], [-0.417, 3.776, -0.602], [0.771, 3.004, 0.007], [0.476, -5.003, 1.119], [0.465, -5.479, -0.68], [1.078, -2.271, -1.904], [-0.675, -2.431, -1.878], [0.327, -3.809, -2.341], [0.08, -0.869, -0.453], [0.227, -0.721, 2.644], [-0.035, 1.636, 2.425], [-0.204, 1.169, -0.618], [-2.278, 2.5, -0.302], [-1.586, 3.228, 1.162], [-0.486, 3.608, -1.677], [-0.49, 4.843, -0.404], [1.083, 3.446, 0.954], [1.648, 2.821, -0.608]]}

**CO[C@@H](C#N)CF**

{"atoms": ["C", "O", "C", "C", "N", "C", "F", "H", "H", "H", "H", "H", "H"],
 "positions": [[-1.603, 0.741, -0.793], [-0.794, -0.368, -0.44], [0.448, 0.008, 0.074], [0.313, 0.637, 1.409], [0.198, 1.117, 2.455], [1.313, -1.23, 0.191], [1.662, -1.649, -1.072], [-1.106, 1.358, -1.545], [-1.837, 1.351, 0.082], [-2.52, 0.335, -1.206], [0.947, 0.727, -0.586], [2.222, -1.005, 0.747], [0.754, -2.023, 0.683]]}